Calculated positions (Å) and forces (eV/Å, ±0.009), a distorted molecule. Atoms in the order of the SMILES, hydrogens last

**COc1ccc(C(=O)CC(=O)Cl)cc1**

Energy above the relaxed shape: 0.309 eV

23
positions, forces
C 3.628 -1.674 0.208 0.203 -0.032 0.743
O 3.288 -0.305 0.029 -0.182 0.417 -0.073
C 1.960 0.043 0.071 1.159 -2.179 0.240
C 0.979 -0.907 0.307 -1.607 2.066 -0.002
C -0.346 -0.420 0.365 0.852 -0.057 -0.597
C -0.640 0.917 0.124 -0.752 -0.062 0.324
C -2.045 1.419 0.148 -0.185 0.669 0.404
O -2.317 2.611 0.146 0.363 -0.721 -0.150
C -3.210 0.418 0.277 0.542 0.234 -0.149
C -3.272 -0.537 -0.869 -0.054 3.080 -0.737
O -3.275 -1.685 -0.863 0.003 -3.388 0.301
Cl -3.348 0.330 -2.456 -0.014 0.099 0.115
C 0.402 1.829 -0.085 -1.637 0.218 -0.206
C 1.658 1.371 -0.131 3.230 1.350 -0.226
H 4.724 -1.752 0.148 -0.507 0.222 -0.207
H 3.159 -2.291 -0.557 0.034 -0.079 0.039
H 3.353 -2.030 1.226 -0.081 0.202 -0.639
H 1.138 -1.929 0.449 0.460 -1.205 0.197
H -1.131 -1.125 0.515 -0.413 -0.380 0.181
H -4.115 1.018 0.279 -0.043 -0.043 0.116
H -3.100 -0.175 1.179 -0.136 0.020 0.190
H 0.148 2.859 -0.252 0.037 0.243 0.009
H 2.557 2.037 -0.291 -1.269 -0.673 0.130